Calculated bonds broken and formed (isolated molecules, 298.15 K, bond dissociation enthalpies in kJ/mol, from a machine-learned potential, ±2 kJ/mol):

O=C(O)Cc1ccc[nH]1 + chlorine, ClCl -> hydrogen chloride, Cl + O=C(O)C(Cl)c1ccc[nH]1
Broken: H-C in O=C(O)Cc1ccc[nH]1 315.7, Cl-Cl in chlorine, ClCl 242.0
Formed: H-Cl in hydrogen chloride, Cl 431.1, C-Cl in O=C(O)C(Cl)c1ccc[nH]1 233.5
ΔH = 557.7 - 664.6 = -106.9 kJ/mol